Reaction thermochemistry, calculated (gas phase, 298.15 K, machine-learned potential, ±0.7 kcal/mol):

reaction: type | reaction enthalpy (kcal/mol) | ΔG (kcal/mol)
- OCc1csc(C(F)(F)F)n1 ⇌ O=Cc1csc(C(F)(F)F)n1 + [H][H]: loss of hydrogen from the alcohol | 17.6 | 9.2
- OCc1csc(C(F)(F)F)n1 + C ⇌ Cc1nc(CO)cs1 + FC(F)F: exchange of groups with methane | -1.3 | -3.7
- OCc1csc(C(F)(F)F)n1 + O[N+](=O)[O-] ⇌ O=[N+]([O-])c1sc(C(F)(F)F)nc1CO + O: nitration of the aromatic ring with nitric acid | -21.0 | -19.0
- OCc1csc(C(F)(F)F)n1 + C ⇌ CO + Cc1csc(C(F)(F)F)n1: exchange of groups with methane | 4.9 | 2.8
- CC(C)(C)C=CC(O)C(F)F + O ⇌ CC(C)(C)CC(O)C(O)C(F)F: addition of water to the C=C bond | -8.6 | 3.2
- CC(C)(C)C=CC(O)C(F)F + Cl ⇌ CC(C)(C)C(Cl)CC(O)C(F)F: addition of hydrogen chloride to the C=C bond | -14.0 | -2.7
- CC(C)(C)C=CC(O)C(F)F + Br ⇌ CC(C)(C)C(Br)CC(O)C(F)F: addition of hydrogen bromide to the C=C bond | -17.5 | -6.4
- CC(C)(C)C=CC(O)C(F)F + C ⇌ CC(C)(C)C=CCO + CC(F)F: exchange of groups with methane | 4.2 | 1.5
- CC(C)(C)C1=CCCS1(=O)=O + C ⇌ CC(C)C + CC1=CCCS1(=O)=O: exchange of groups with methane | 4.0 | 1.4
- CC(C)(C)C1=CCCS1(=O)=O + ClCl ⇌ CC(C)(C)C1=CCC(Cl)S1(=O)=O + Cl: chlorination of a saturated carbon | -24.9 | -24.2
- CC(C)(C)C1=CCCS1(=O)=O + ClCl ⇌ CC(C)(C)C1=CC(Cl)CS1(=O)=O + Cl: chlorination of a saturated carbon | -27.8 | -27.3
- CC(C)(C)C1=CCCS1(=O)=O + Cl ⇌ CC(C)(C)C1(Cl)CCCS1(=O)=O: addition of hydrogen chloride to the C=C bond | -8.2 | 3.4